Computed conformers (isolated molecules, atoms numbered as in the SMILES, hydrogens last, ±0.1 kcal/mol):

**C=C[C@@H]1CC[C@@H](CO[C@@]2(Br)CC[C@H](CCO)N2)C[C@@H](C)N1**

| conformer | shape | ΔE (kcal/mol) |
| --- | --- | --- |
| 1 | C1-C2-C3-C4 128°; C5-C6-C7-O8 64°; C6-C7-O8-C9 -175°; C7-O8-C9-Br10 76°; C12-C13-C14-C15 77° | 0.00 |
| 2 | C1-C2-C3-C4 -119°; C5-C6-C7-O8 -178°; C6-C7-O8-C9 178°; C7-O8-C9-Br10 -68°; C12-C13-C14-C15 65° | 2.86 |
| 3 | C1-C2-C3-C4 136°; C5-C6-C7-O8 -63°; C6-C7-O8-C9 156°; C7-O8-C9-Br10 67°; C12-C13-C14-C15 74° | 4.13 |

**C=C[C@@H]1CC[C@@H](CO[C@@]2(Br)CC[C@H](CCO)N2)C[C@H](C)N1**

| conformer | shape | ΔE (kcal/mol) |
| --- | --- | --- |
| 1 | C1-C2-C3-C4 111°; C5-C6-C7-O8 -169°; C6-C7-O8-C9 -160°; C7-O8-C9-Br10 -63°; C12-C13-C14-C15 64° | 0.00 |
| 2 | C1-C2-C3-C4 -119°; C5-C6-C7-O8 65°; C6-C7-O8-C9 169°; C7-O8-C9-Br10 67°; C12-C13-C14-C15 68° | 2.15 |
| 3 | C1-C2-C3-C4 -117°; C5-C6-C7-O8 67°; C6-C7-O8-C9 158°; C7-O8-C9-Br10 -69°; C12-C13-C14-C15 73° | 2.41 |
| 4 | C1-C2-C3-C4 6°; C5-C6-C7-O8 -63°; C6-C7-O8-C9 158°; C7-O8-C9-Br10 61°; C12-C13-C14-C15 -179° | 3.32 |

**C=C[C@@H]1CC[C@@H](Cl)[C@@H]2CCC[C@@]12[Si](C)(C)C**

| conformer | shape | ΔE (kcal/mol) |
| --- | --- | --- |
| 1 | C1-C2-C3-C4 0°; C11-C12-Si13-C14 -80°; C2 on C3 equatorial; Cl7 on C6 equatorial; C9 on C8 equatorial; C11 on C12 equatorial; Si13 on C12 axial | 0.00 |
| 2 | C1-C2-C3-C4 -124°; C11-C12-Si13-C14 39°; C2 on C3 equatorial; Cl7 on C6 equatorial; C9 on C8 equatorial; C11 on C12 equatorial; Si13 on C12 axial | 0.07 |
| 3 | C1-C2-C3-C4 -133°; C11-C12-Si13-C14 -147°; C2 on C3 equatorial; Cl7 on C6 equatorial; C9 on C8 equatorial; C11 on C12 equatorial; Si13 on C12 axial | 1.37 |